Conformers (computed, gas phase, atoms numbered as in the SMILES, hydrogens last, machine-learned potential, ±0.004 eV)

O=[N+]([O-])[C@]12CCCCC[C@@H]1NCCC2

conformer,shape,relative energy (eV)
1,O1-N2-C4-C5 -44°; N2 on C4 axial; C5 on C4 equatorial; C9 on C10 equatorial,0.000
2,O1-N2-C4-C5 -25°; N2 on C4 axial; C5 on C4 equatorial; C9 on C10 equatorial; hydrogen bond N11-H···O3 2.27 Å,0.057
3,O1-N2-C4-C5 72°; N2 on C4 axial; C5 on C4 equatorial; C9 on C10 equatorial,0.096
4,O1-N2-C4-C5 -109°; N2 on C4 axial; C5 on C4 equatorial; C9 on C10 equatorial,0.139
5,O1-N2-C4-C5 116°; N2 on C4 axial; C5 on C4 equatorial; C9 on C10 equatorial,0.151

C=C[C@]12CC[C@H]1CN(C(N)=O)CO2

conformer,shape,relative energy (eV)
1,C1-C2-C3-C4 112°; C7-N8-C9-N10 154°; N8-C9-N10-H24 -174°,0.000
2,C1-C2-C3-C4 -118°; C7-N8-C9-N10 174°; N8-C9-N10-H24 32°,0.027
3,C1-C2-C3-C4 -118°; C7-N8-C9-N10 -23°; N8-C9-N10-H24 -166°,0.050
4,C1-C2-C3-C4 -118°; C7-N8-C9-N10 -9°; N8-C9-N10-H24 173°,0.074
5,C1-C2-C3-C4 -133°; C7-N8-C9-N10 -152°; N8-C9-N10-H24 174°,0.086

C=C[C@]12CC[C@@H]1CN(C(N)=O)CO2

conformer,shape,relative energy (eV)
1,C1-C2-C3-C4 -121°; C7-N8-C9-N10 -165°; N8-C9-N10-H24 43°,0.000
2,C1-C2-C3-C4 -143°; C7-N8-C9-N10 13°; N8-C9-N10-H24 -25°,0.004
3,C1-C2-C3-C4 0°; C7-N8-C9-N10 1°; N8-C9-N10-H24 -26°,0.088
4,C1-C2-C3-C4 -116°; C7-N8-C9-N10 -26°; N8-C9-N10-H24 -167°,0.089

Cc1ccc(C#CCCC(=O)O)cc1

conformer,shape,relative energy (eV)
1,C7-C8-C9-C10 -180°; C8-C9-C10-O11 0°; C9-C10-O12-H24 -180°,0.000
2,C7-C8-C9-C10 178°; C8-C9-C10-O11 -1°; C9-C10-O12-H24 180°,0.000
3,C7-C8-C9-C10 -69°; C8-C9-C10-O11 -23°; C9-C10-O12-H24 178°,0.017
4,C7-C8-C9-C10 59°; C8-C9-C10-O11 -128°; C9-C10-O12-H24 -179°,0.035
5,C7-C8-C9-C10 180°; C8-C9-C10-O11 0°; C9-C10-O12-H24 0°,0.204

Cc1ccc([C@H]2CCC=C[C@H]2CF)cc1

conformer,shape,relative energy (eV)
1,C4-C5-C6-C7 148°; C10-C11-C12-F13 64°,0.000
2,C4-C5-C6-C7 -40°; C10-C11-C12-F13 64°,0.000
3,C4-C5-C6-C7 -80°; C10-C11-C12-F13 -66°,0.021
4,C4-C5-C6-C7 155°; C10-C11-C12-F13 -156°,0.060
5,C4-C5-C6-C7 -80°; C10-C11-C12-F13 49°,0.134

Cc1ccc([C@H]2CCC=C[C@@H]2CF)cc1

conformer,shape,relative energy (eV)
1,C4-C5-C6-C7 -64°; C10-C11-C12-F13 62°,0.000
2,C4-C5-C6-C7 -93°; C10-C11-C12-F13 170°,0.040
3,C4-C5-C6-C7 82°; C10-C11-C12-F13 56°,0.076
4,C4-C5-C6-C7 -63°; C10-C11-C12-F13 173°,0.087